**Bonds broken and formed, calculated (gas phase, 298.15 K, bond dissociation enthalpies in kJ/mol, from a machine-learned potential, ±2 kJ/mol)**

CC(=O)NCCC(=O)O + C -> CC(=O)N(C)CCC(=O)O + [H][H]
Broken: N-H in CC(=O)NCCC(=O)O 460.7, C-H in C 438.0
Formed: N-C in CC(=O)N(C)CCC(=O)O 377.3, H-H in [H][H] 435.4
ΔH = 898.7 - 812.7 = 86.0 kJ/mol